Reaction energies (computed, gas phase, 298.15 K, ±0.03 eV):

{"reaction": "C#Cc1ccc(SC)cc1C(C)=O + ClCl -> C#Cc1ccc(SCCl)cc1C(C)=O + Cl", "type": "chlorination of a saturated carbon", "heat_of_reaction_ev": -1.096}
{"reaction": "C#Cc1ccc(SC)cc1C(C)=O + ClCl -> C#Cc1ccc(SC)cc1C(=O)CCl + Cl", "type": "chlorination of a saturated carbon", "heat_of_reaction_ev": -1.065}
{"reaction": "C#Cc1ccc(SC)cc1C(C)=O + O[N+](=O)[O-] -> C#Cc1ccc(SC)c([N+](=O)[O-])c1C(C)=O + O", "type": "nitration of the aromatic ring with nitric acid", "heat_of_reaction_ev": -0.929}
{"reaction": "C#Cc1ccc(SC)cc1C(C)=O + OO -> C#Cc1ccc(S(C)=O)cc1C(C)=O + O", "type": "oxidation of the sulfur atom with hydrogen peroxide", "heat_of_reaction_ev": -2.152}
{"reaction": "C#Cc1ccc([N+](=O)[O-])cc1NC(C)=O + ClCl -> C#Cc1ccc([N+](=O)[O-])cc1NC(=O)CCl + Cl", "type": "chlorination of a saturated carbon", "heat_of_reaction_ev": -1.141}
{"reaction": "C#Cc1ccc([N+](=O)[O-])cc1NC(C)=O + 3 [H][H] -> C#Cc1ccc(N)cc1NC(C)=O + 2 O", "type": "reduction of the nitro group with hydrogen", "heat_of_reaction_ev": -4.867}
{"reaction": "C#Cc1ccc([N+](=O)[O-])cc1NC(C)=O + [H][H] -> C=Cc1ccc([N+](=O)[O-])cc1NC(C)=O", "type": "hydrogenation of the C#C bond to C=C", "heat_of_reaction_ev": -1.657}
{"reaction": "C#Cc1ccc([N+](=O)[O-])cc1NC(C)=O + C -> C#Cc1ccc([N+](=O)[O-])cc1NC=O + CC", "type": "exchange of groups with methane", "heat_of_reaction_ev": 0.400}
{"reaction": "C=Cc1cc(C#N)ccc1NC(C)=O + Cl -> CC(=O)Nc1ccc(C#N)cc1CCCl", "type": "addition of hydrogen chloride to the C=C bond", "heat_of_reaction_ev": -0.618}
{"reaction": "C=Cc1cc(C#N)ccc1NC(C)=O + O -> CC(=O)Nc1ccc(C#N)cc1CCO", "type": "addition of water to the C=C bond", "heat_of_reaction_ev": -0.475}
{"reaction": "C=Cc1cc(C#N)ccc1NC(C)=O + O[N+](=O)[O-] -> C=Cc1c(NC(C)=O)ccc(C#N)c1[N+](=O)[O-] + O", "type": "nitration of the aromatic ring with nitric acid", "heat_of_reaction_ev": -0.948}
{"reaction": "C=Cc1cc(C#N)ccc1NC(C)=O + ClCl -> C=Cc1cc(C#N)ccc1NC(=O)CCl + Cl", "type": "chlorination of a saturated carbon", "heat_of_reaction_ev": -1.157}
{"reaction": "C=Cc1cc(C=O)ccc1CN + Cl -> NCc1ccc(C=O)cc1CCCl", "type": "addition of hydrogen chloride to the C=C bond", "heat_of_reaction_ev": -0.590}
{"reaction": "C=Cc1cc(C=O)ccc1CN + O[N+](=O)[O-] -> C=Cc1cc(C=O)c([N+](=O)[O-])cc1CN + O", "type": "nitration of the aromatic ring with nitric acid", "heat_of_reaction_ev": -1.077}
{"reaction": "C=Cc1cc(C=O)ccc1CN + CN -> C=Cc1cc(C=NC)ccc1CN + O", "type": "imine formation with methylamine", "heat_of_reaction_ev": -0.221}
{"reaction": "C=Cc1cc(C=O)ccc1CN + Br -> NCc1ccc(C=O)cc1CCBr", "type": "addition of hydrogen bromide to the C=C bond", "heat_of_reaction_ev": -0.673}
{"reaction": "C=Cc1cc(Cl)ccc1F + O[N+](=O)[O-] -> C=Cc1c(F)ccc(Cl)c1[N+](=O)[O-] + O", "type": "nitration of the aromatic ring with nitric acid", "heat_of_reaction_ev": -0.888}
{"reaction": "C=Cc1cc(Cl)ccc1F + BrBr -> Fc1ccc(Cl)cc1C(Br)CBr", "type": "addition of bromine to the C=C bond", "heat_of_reaction_ev": -1.116}
{"reaction": "C=Cc1cc(Cl)ccc1F + O[N+](=O)[O-] -> C=Cc1cc(Cl)cc([N+](=O)[O-])c1F + O", "type": "nitration of the aromatic ring with nitric acid", "heat_of_reaction_ev": -0.944}
{"reaction": "C=Cc1cc(Cl)ccc1F + Cl -> CC(Cl)c1cc(Cl)ccc1F", "type": "addition of hydrogen chloride to the C=C bond", "heat_of_reaction_ev": -0.602}
{"reaction": "C=Cc1cc(O)ccc1Cc1ccccc1 + O[N+](=O)[O-] -> C=Cc1cc(O)ccc1Cc1cccc([N+](=O)[O-])c1 + O", "type": "nitration of the aromatic ring with nitric acid", "heat_of_reaction_ev": -1.336}
{"reaction": "C=Cc1cc(O)ccc1Cc1ccccc1 + [H][H] -> CCc1cc(O)ccc1Cc1ccccc1", "type": "hydrogenation of the C=C bond", "heat_of_reaction_ev": -1.256}
{"reaction": "C=Cc1cc(O)ccc1Cc1ccccc1 + ClCl -> C=Cc1cc(O)ccc1C(Cl)c1ccccc1 + Cl", "type": "chlorination of a saturated carbon", "heat_of_reaction_ev": -1.199}
{"reaction": "C=Cc1cc(O)ccc1Cc1ccccc1 + Cl -> CC(Cl)c1cc(O)ccc1Cc1ccccc1", "type": "addition of hydrogen chloride to the C=C bond", "heat_of_reaction_ev": -0.666}
{"reaction": "C=Cc1cc(OC)ccc1C(=O)OC + O -> COC(=O)c1ccc(OC)cc1C(C)O", "type": "addition of water to the C=C bond", "heat_of_reaction_ev": -0.522}
{"reaction": "C=Cc1cc(OC)ccc1C(=O)OC + O[N+](=O)[O-] -> C=Cc1cc(OC)cc([N+](=O)[O-])c1C(=O)OC + O", "type": "nitration of the aromatic ring with nitric acid", "heat_of_reaction_ev": -1.103}
{"reaction": "C=Cc1cc(OC)ccc1C(=O)OC + O -> C=Cc1cc(OC)ccc1C(=O)O + CO", "type": "hydrolysis of the C(=O)-O bond", "heat_of_reaction_ev": 0.202}
{"reaction": "C=Cc1cc(OC)ccc1C(=O)OC + Br -> COC(=O)c1ccc(OC)cc1C(C)Br", "type": "addition of hydrogen bromide to the C=C bond", "heat_of_reaction_ev": -0.760}
{"reaction": "C=Cc1cc(OC)ccc1S(C)(=O)=O + O -> COc1ccc(S(C)(=O)=O)c(C(C)O)c1", "type": "addition of water to the C=C bond", "heat_of_reaction_ev": -0.476}
{"reaction": "C=Cc1cc(OC)ccc1S(C)(=O)=O + O -> COc1ccc(S(C)(=O)=O)c(CCO)c1", "type": "addition of water to the C=C bond", "heat_of_reaction_ev": -0.342}
{"reaction": "C=Cc1cc(OC)ccc1S(C)(=O)=O + ClCl -> C=Cc1cc(OC)c(Cl)cc1S(C)(=O)=O + Cl", "type": "chlorination of the aromatic ring", "heat_of_reaction_ev": -1.157}
{"reaction": "C=Cc1cc(OC)ccc1S(C)(=O)=O + Cl -> COc1ccc(S(C)(=O)=O)c(C(C)Cl)c1", "type": "addition of hydrogen chloride to the C=C bond", "heat_of_reaction_ev": -0.630}